# Effects of one substituent, computed (gas phase, 298.15 K, ±1.8 kJ/mol)

## Bond dissociation enthalpy

substituent      molecule                     product                               bond dissociation enthalpy (kJ/mol)
formyl           COCOCC=O                     CO[CH]OCC=O + [H]                     404.2
hydroxy          COCOCO                       CO[CH]OCO + [H]                       406.0
acetyl           COCOCC(C)=O                  CO[CH]OCC(C)=O + [H]                  406.7
4-nitrophenyl    COCOCc1ccc([N+](=O)[O-])cc1  CO[CH]OCc1ccc([N+](=O)[O-])cc1 + [H]  406.9
4-fluorophenyl   COCOCc1ccc(F)cc1             CO[CH]OCc1ccc(F)cc1 + [H]             407.0
methoxycarbonyl  COCOCC(=O)OC                 CO[CH]OCC(=O)OC + [H]                 409.2
4-methylphenyl   COCOCc1ccc(C)cc1             CO[CH]OCc1ccc(C)cc1 + [H]             409.3
ethynyl          C#CCOCOC                     C#CCO[CH]OC + [H]                     409.5
hydroxymethyl    COCOCCO                      CO[CH]OCCO + [H]                      409.6
carboxy          COCOCC(=O)O                  CO[CH]OCC(=O)O + [H]                  409.7
mercapto         COCOCS                       CO[CH]OCS + [H]                       410.0
nitro            COCOC[N+](=O)[O-]            CO[CH]OC[N+](=O)[O-] + [H]            414.4

substituent        molecule             product                     bond dissociation enthalpy (kJ/mol)
phenyl             C=CCC(=O)Cc1ccccc1   C=CC[C]=O + [CH2]c1ccccc1   299.5
dimethylamino      C=CCC(=O)CN(C)C      C=CC[C]=O + [CH2]N(C)C      312.8
formyl             C=CCC(=O)CC=O        C=CC[C]=O + [CH2]C=O        312.8
cyano              C=CCC(=O)CC#N        C=CC[C]=O + [CH2]C#N        314.3
methylthio         C=CCC(=O)CSC         C=CC[C]=O + [CH2]SC         320.3
amino              C=CCC(=O)CN          C=CC[C]=O + [CH2]N          322.6
acetamido          C=CCC(=O)CNC(C)=O    C=CC[C]=O + [CH2]NC(C)=O    329.2
methoxy            C=CCC(=O)COC         C=CC[C]=O + [CH2]OC         330.2
dimethylphosphino  C=CCC(=O)CP(C)C      C=CC[C]=O + [CH2]P(C)C      335.3
ethyl              C=CCC(=O)CCC         C=CC[C]=O + [CH2]CC         351.1
benzyl             C=CCC(=O)CCc1ccccc1  C=CC[C]=O + [CH2]Cc1ccccc1  356.3
aminomethyl        C=CCC(=O)CCN         C=CC[C]=O + [CH2]CN         357.2

## Deprotonation enthalpy

substituent      molecule             product                  deprotonation enthalpy (kJ/mol)
azidocarbonyl    CCCC(=O)N=[N+]=[N-]  CC[CH-]C(=O)N=[N+]=[N-]  1491.4
nitro            CCC[N+](=O)[O-]      CC[CH-][N+](=O)[O-]      1492.0
peroxycarboxy    CCCC(=O)OO           CC[CH-]C(=O)OO           1506.4
formyl           CCCC=O               CC[CH-]C=O               1527.3
acetyl           CCCC(C)=O            CC[CH-]C(C)=O            1536.8
methylsulfonyl   CCCS(C)(=O)=O        CC[CH-]S(C)(=O)=O        1545.4
carboxy          CCCC(=O)O            CC[CH-]C(=O)O            1547.1
methoxycarbonyl  CCCC(=O)OC           CC[CH-]C(=O)OC           1558.7
carbamoyl        CCCC(N)=O            CC[CH-]C(N)=O            1571.1
cyano            CCCC#N               CC[CH-]C#N               1572.4
methylsulfinyl   CCCS(C)=O            CC[CH-]S(C)=O            1582.3